Calculated positions (Å), relaxed positions (Å), forces (kcal/mol/Å, ±0.2) and work on the way back, half of force times distance (kcal/mol), distorted molecules. Atoms in the order of the SMILES, hydrogens last

C=C(C)c1ccc(F)cc1

atom	x (Å)	y (Å)	z (Å)	x0 (Å)	y0 (Å)	z0 (Å)	Fx (kcal/mol/Å)	Fy (kcal/mol/Å)	Fz (kcal/mol/Å)	work (kcal/mol)
C1	-1.474	-0.422	-2.091	-1.461	-0.503	-2.005	51.4	-20.3	42.1	3.0
C2	-0.304	-0.617	-1.367	-0.317	-0.644	-1.324	-57.3	21.5	-11.6	-0.2
C3	0.848	-1.428	-1.881	0.807	-1.475	-1.876	-104.5	-78.7	57.2	4.1
C4	-0.158	0.032	-0.044	-0.103	0.023	-0.019	95.6	6.1	0.5	2.6
C5	-1.166	0.370	0.836	-1.178	0.328	0.824	-29.5	-43.9	-50.9	1.4
C6	-0.954	0.924	2.039	-0.987	0.970	2.038	-42.6	50.5	103.3	1.8
C7	0.319	1.290	2.479	0.302	1.305	2.414	12.3	-51.1	-129.9	3.7
F8	0.521	1.959	3.521	0.496	1.924	3.590	8.7	42.2	83.1	2.0
C9	1.432	1.018	1.610	1.395	1.008	1.624	-58.2	-33.8	-17.2	1.1
C10	1.245	0.318	0.374	1.183	0.360	0.412	-106.5	36.6	68.0	5.4
H11	-1.645	-0.982	-2.982	-1.609	-1.011	-2.947	-2.1	-0.9	-13.4	-0.3
H12	-2.280	0.125	-1.641	-2.263	0.130	-1.654	-4.5	6.8	-3.1	0.0
H13	0.471	-1.912	-2.753	0.485	-2.003	-2.769	1.2	-16.8	-14.0	0.9
H14	1.594	-0.868	-2.143	1.661	-0.852	-2.146	104.1	73.2	-29.9	4.1
H15	1.143	-2.177	-1.090	1.154	-2.201	-1.141	-2.9	16.4	-23.1	0.4
H16	-2.164	0.008	0.548	-2.179	0.037	0.535	8.1	12.0	7.2	0.1
H17	-1.879	1.188	2.776	-1.813	1.201	2.694	53.9	-17.2	-44.0	3.5
H18	2.393	1.218	1.961	2.387	1.277	1.956	33.2	11.6	9.9	0.2
H19	2.073	0.103	-0.185	2.037	0.127	-0.207	39.8	-14.2	-34.0	-0.5

Sum of the work: 33.4 kcal/mol. Energy above the relaxed shape: 33.4 kcal/mol

C=C[C@@H](N/C=C\C1CC1)c1ccc(N)cc1

atom	x (Å)	y (Å)	z (Å)	x0 (Å)	y0 (Å)	z0 (Å)	Fx (kcal/mol/Å)	Fy (kcal/mol/Å)	Fz (kcal/mol/Å)	work (kcal/mol)
C1	-3.497	0.648	-1.141	-3.495	0.648	-1.124	1.2	-11.0	8.4	0.1
C2	-2.572	0.096	-0.265	-2.605	0.147	-0.270	-67.9	44.7	-44.6	2.4
C3	-1.130	0.262	-0.452	-1.116	0.227	-0.466	38.1	-32.3	-11.5	0.9
N4	-0.528	0.891	0.721	-0.500	0.888	0.682	-131.1	23.0	-16.7	-1.5
C5	-0.829	2.218	0.956	-0.824	2.218	0.913	57.9	2.7	21.0	-0.3
C6	0.025	3.108	1.514	0.003	3.121	1.466	-11.4	38.9	1.2	0.3
C7	1.451	2.787	1.883	1.403	2.808	1.847	-29.4	13.3	-25.9	1.3
C8	2.402	2.418	0.719	2.394	2.401	0.779	-23.3	26.0	40.5	1.1
C9	2.517	3.738	1.456	2.504	3.744	1.445	-34.4	-11.6	-31.7	0.4
C10	-0.507	-1.166	-0.604	-0.534	-1.159	-0.620	-6.3	15.3	-10.3	0.2
C11	-0.282	-1.741	-1.832	-0.259	-1.670	-1.885	1.6	63.6	-64.0	4.0
C12	0.275	-2.988	-2.046	0.229	-2.959	-2.051	-19.4	13.8	-23.9	0.7
C13	0.454	-3.764	-0.980	0.460	-3.773	-0.942	21.8	-56.5	95.9	2.1
N14	0.967	-5.093	-1.135	0.896	-5.091	-1.103	-22.4	20.6	57.2	1.7
C15	0.146	-3.264	0.419	0.186	-3.266	0.330	18.1	6.2	-153.9	7.2
C16	-0.241	-1.975	0.495	-0.305	-1.978	0.485	-25.6	19.6	46.0	0.6
H17	-3.179	1.235	-2.083	-3.177	1.172	-2.017	-11.8	-25.2	39.1	2.1
H18	-4.632	0.495	-0.968	-4.556	0.543	-0.960	49.7	7.8	-8.2	2.0
H19	-2.951	-0.363	0.631	-2.928	-0.373	0.626	3.4	-8.2	4.9	0.1
H20	-0.952	0.799	-1.424	-0.928	0.779	-1.397	-0.3	-5.2	18.6	0.3
H21	0.368	0.782	0.822	0.494	0.714	0.737	142.7	-32.5	9.4	9.7
H22	-1.753	2.493	0.642	-1.840	2.485	0.653	-62.5	21.7	-15.8	2.5
H23	-0.345	4.197	1.675	-0.385	4.108	1.672	13.7	-48.3	-6.1	1.9
H24	1.541	2.357	2.862	1.539	2.320	2.806	10.6	-12.2	1.9	0.2
H25	2.007	2.424	-0.278	2.034	2.383	-0.240	0.4	-5.0	-2.1	0.1
H26	3.102	1.731	1.060	3.135	1.654	1.021	29.2	-31.0	-7.2	1.8
H27	3.319	3.860	2.103	3.319	3.901	2.134	30.6	9.2	19.3	0.5
H28	2.169	4.574	0.876	2.220	4.609	0.864	3.1	9.1	3.8	0.2
H29	-0.400	-1.088	-2.774	-0.432	-1.053	-2.758	-2.4	-22.3	36.1	-0.1
H30	0.448	-3.388	-3.037	0.434	-3.337	-3.044	1.8	6.1	0.2	0.1
H31	1.444	-5.306	-1.966	1.404	-5.257	-1.955	14.0	-0.9	-20.6	-0.4
H32	1.421	-5.449	-0.284	1.387	-5.464	-0.307	-7.2	5.2	-22.7	0.3
H33	0.369	-3.853	1.194	0.355	-3.888	1.200	13.2	-47.1	66.8	0.9
H34	-0.475	-1.593	1.491	-0.510	-1.599	1.477	4.6	2.7	-5.1	-0.1

Sum of the work: 43.4 kcal/mol. Energy above the relaxed shape: 43.6 kcal/mol

N#Cc1ccc(/C=N\OC(=O)CC(N)=O)cc1

atom	x (Å)	y (Å)	z (Å)	x0 (Å)	y0 (Å)	z0 (Å)	Fx (kcal/mol/Å)	Fy (kcal/mol/Å)	Fz (kcal/mol/Å)	work (kcal/mol)
N1	0.945	-0.812	6.608	0.945	-0.812	6.608	15.8	18.7	-265.1	0.0
C2	1.028	-0.714	5.225	1.014	-0.730	5.455	-37.4	-43.0	603.8	70.0
C3	1.105	-0.629	4.027	1.105	-0.629	4.027	18.3	21.2	-295.7	0.0
C4	-0.034	-0.331	3.277	-0.034	-0.331	3.277	-12.3	5.0	-26.5	0.0
C5	0.043	-0.224	1.897	0.043	-0.224	1.897	-3.1	-0.1	5.0	0.0
C6	1.270	-0.419	1.246	1.270	-0.419	1.246	0.2	0.4	-4.0	0.0
C7	1.502	-0.341	-0.200	1.502	-0.341	-0.200	1.3	-0.4	2.1	0.0
N8	0.755	-0.066	-1.204	0.755	-0.066	-1.204	-1.3	0.3	-1.1	0.0
O9	-0.565	0.220	-0.812	-0.565	0.220	-0.812	0.0	-0.1	0.3	0.0
C10	-1.409	0.513	-1.852	-1.409	0.513	-1.852	0.2	0.1	-0.5	0.0
O11	-2.541	0.767	-1.544	-2.541	0.767	-1.544	0.2	-0.2	0.2	0.0
C12	-0.827	0.479	-3.236	-0.827	0.479	-3.236	0.2	0.1	-0.3	0.0
C13	-1.709	0.825	-4.431	-1.709	0.825	-4.431	-0.7	0.1	0.0	0.0
N14	-3.012	1.083	-4.213	-3.012	1.083	-4.213	0.2	-0.2	0.9	0.0
O15	-1.194	0.840	-5.533	-1.194	0.840	-5.533	0.3	-0.1	0.0	0.0
C16	2.403	-0.721	2.014	2.403	-0.721	2.014	3.0	-1.2	5.0	0.0
C17	2.331	-0.826	3.392	2.331	-0.826	3.392	15.2	-0.7	-25.7	0.0
H18	-0.979	-0.181	3.778	-0.979	-0.181	3.778	1.2	-0.4	0.9	0.0
H19	-0.844	0.007	1.334	-0.844	0.007	1.334	-0.1	0.2	-0.3	0.0
H20	2.517	-0.552	-0.521	2.517	-0.552	-0.521	-0.4	0.0	0.2	0.0
H21	-0.417	-0.515	-3.416	-0.417	-0.515	-3.416	0.0	0.0	0.0	0.0
H22	0.039	1.137	-3.274	0.039	1.137	-3.274	-0.3	0.0	0.0	0.0
H23	-3.381	1.088	-3.278	-3.381	1.088	-3.278	0.0	0.1	-0.7	0.0
H24	-3.577	1.319	-5.007	-3.577	1.319	-5.007	0.0	0.0	-0.1	0.0
H25	3.353	-0.874	1.519	3.353	-0.874	1.519	-0.1	0.0	0.0	0.0
H26	3.209	-1.056	3.975	3.209	-1.056	3.975	-0.6	-0.1	1.3	0.0

Sum of the work: 70.0 kcal/mol. Energy above the relaxed shape: 73.2 kcal/mol

CC(=O)OC[C@@H](C)OC(=O)Cc1ccccc1

atom	x (Å)	y (Å)	z (Å)	x0 (Å)	y0 (Å)	z0 (Å)	Fx (kcal/mol/Å)	Fy (kcal/mol/Å)	Fz (kcal/mol/Å)	work (kcal/mol)
C1	-1.949	-1.588	1.810	-1.949	-1.588	1.810	0.5	-0.2	0.7	0.0
C2	-0.771	-0.717	2.125	-0.771	-0.717	2.125	0.0	-0.7	-0.3	0.0
O3	-0.817	0.476	2.287	-0.817	0.476	2.287	-0.2	0.2	0.1	0.0
O4	0.361	-1.447	2.178	0.361	-1.447	2.178	-0.2	0.3	0.1	0.0
C5	1.585	-0.718	2.343	1.585	-0.718	2.343	-0.1	0.2	0.0	0.0
C6	2.230	-0.470	0.993	2.230	-0.470	0.993	0.3	0.1	0.1	0.0
C7	2.511	-1.736	0.219	2.511	-1.736	0.219	-0.2	0.1	0.0	0.0
O8	1.327	0.306	0.186	1.327	0.306	0.186	0.3	-0.4	0.3	0.0
C9	1.276	1.621	0.461	1.276	1.621	0.461	1.0	1.5	0.8	0.0
O10	2.019	2.173	1.232	2.019	2.173	1.232	-0.6	-0.8	-0.5	0.0
C11	0.181	2.337	-0.298	0.181	2.337	-0.298	5.0	2.0	-2.2	0.0
C12	-0.607	1.503	-1.267	-0.607	1.503	-1.267	-39.2	-6.9	39.9	0.0
C13	-0.132	1.273	-2.558	-0.132	1.273	-2.558	-9.2	-3.7	5.0	0.0
C14	-0.848	0.480	-3.447	-0.848	0.480	-3.447	0.0	0.2	0.2	0.0
C15	-2.055	-0.090	-3.056	-2.055	-0.090	-3.056	4.8	6.1	7.9	0.0
C16	-2.542	0.143	-1.775	-2.542	0.143	-1.775	3.6	23.3	52.6	0.0
C17	-1.867	0.957	-0.766	-1.822	0.935	-0.886	89.3	-43.9	-241.7	17.0
H18	-1.867	-2.549	2.311	-1.867	-2.549	2.311	0.0	0.3	-0.2	0.0
H19	-2.862	-1.078	2.097	-2.862	-1.078	2.097	-0.2	-0.1	0.0	0.0
H20	-1.960	-1.762	0.734	-1.960	-1.762	0.734	0.0	0.0	-0.2	0.0
H21	1.388	0.221	2.854	1.388	0.221	2.854	0.1	-0.1	-0.1	0.0
H22	2.230	-1.348	2.951	2.230	-1.348	2.951	0.0	0.0	-0.1	0.0
H23	3.140	0.108	1.159	3.140	0.108	1.159	-0.2	0.0	-0.1	0.0
H24	3.200	-2.368	0.778	3.200	-2.368	0.778	0.0	0.0	0.0	0.0
H25	1.590	-2.288	0.046	1.590	-2.288	0.046	0.1	-0.1	0.0	0.0
H26	2.961	-1.495	-0.742	2.961	-1.495	-0.742	0.0	0.0	-0.1	0.0
H27	-0.471	2.752	0.471	-0.471	2.752	0.471	0.4	0.3	-0.2	0.0
H28	0.656	3.182	-0.798	0.656	3.182	-0.798	0.7	0.6	0.7	0.0
H29	0.807	1.714	-2.866	0.807	1.714	-2.866	-0.2	0.5	1.6	0.0
H30	-0.467	0.311	-4.444	-0.467	0.311	-4.444	0.2	-0.1	-0.5	0.0
H31	-2.614	-0.705	-3.747	-2.614	-0.705	-3.747	-1.0	-0.1	1.2	0.0
H32	-3.484	-0.289	-1.467	-3.484	-0.289	-1.467	-2.8	-3.2	-4.2	0.0
H33	-2.196	1.113	0.113	-2.196	1.113	0.113	-52.1	24.7	139.4	0.0

Sum of the work: 17.0 kcal/mol. Energy above the relaxed shape: 15.9 kcal/mol